Reaction thermochemistry (calculated, gas phase, 298.15 K, machine-learned potential, ±0.03 eV):

| reaction | type | ΔH (eV) | Gibbs energy of reaction (eV) | log10 K |
| --- | --- | --- | --- | --- |
| C=Cc1cccc(Cc2ccccc2)c1 + hydrogen ([H][H]) = CCc1cccc(Cc2ccccc2)c1 | hydrogenation of the C=C bond | -1.223 | -0.849 | 14.3 |
| C=Cc1cccc(Cc2ccccc2)c1 + hydrogen bromide (Br) = CC(Br)c1cccc(Cc2ccccc2)c1 | addition of hydrogen bromide to the C=C bond | -0.721 | -0.233 | 3.9 |
| C=Cc1cccc(Cc2ccccc2)c1 + 1,3-butadiene (C=CC=C) = C1=CCC(c2cccc(Cc3ccccc3)c2)CC1 | Diels-Alder reaction with 1,3-butadiene | -1.633 | -0.972 | 16.4 |
| C=Cc1cccc(Cc2ccccc2)c1 + chlorine (ClCl) = C=Cc1cc(Cc2ccccc2)ccc1Cl + hydrogen chloride (Cl) | chlorination of the aromatic ring | -1.252 | -1.213 | 20.5 |
| C=Cc1cccc(O)c1 + methane (C) = ethylene (C=C) + Cc1cccc(O)c1 | exchange of groups with methane | 0.297 | 0.237 | -4.0 |
| C=Cc1cccc(O)c1 + hydrogen bromide (Br) = CC(Br)c1cccc(O)c1 | addition of hydrogen bromide to the C=C bond | -0.715 | -0.240 | 4.0 |
| C=Cc1cccc(O)c1 + water (O) = OCCc1cccc(O)c1 | addition of water to the C=C bond | -0.332 | 0.160 | -2.7 |
| C=Cc1cccc(O)c1 + bromine (BrBr) = Oc1cccc(C(Br)CBr)c1 | addition of bromine to the C=C bond | -1.147 | -0.643 | 10.9 |